## Calculated geometry and vibrations (gas phase, Å, at the energy minimum)

### CC(=O)Nc1ccccc1C#N, C9H8N2O

20
CC(=O)Nc1ccccc1C#N
C -0.859 1.734 1.065
N 0.061 1.024 0.325
H -1.953 -3.067 -0.160
C -1.098 -2.435 -0.356
H 1.920 -2.474 -1.885
C -0.410 3.136 1.391
H 0.290 3.104 2.226
C -0.022 -2.937 -1.082
C 2.192 0.047 -1.094
C -1.109 -1.133 0.128
C 1.067 -2.118 -1.327
C -0.017 -0.298 -0.114
H 0.902 1.520 0.073
H -1.279 3.715 1.684
C 1.072 -0.808 -0.847
H 0.086 3.612 0.547
H -0.033 -3.951 -1.451
H -1.946 -0.754 0.687
O -1.918 1.277 1.440
N 3.056 0.805 -1.251

Vibrational wavenumbers, cm⁻¹: 10, 48, 78, 114, 136, 194, 250, 328, 341, 392, 476, 499, 544, 558, 583, 598, 624, 669, 748, 773, 775, 850, 900, 973, 975, 1013, 1018, 1060, 1062, 1125, 1180, 1208, 1258, 1284, 1318, 1332, 1406, 1475, 1488, 1496, 1506, 1574, 1635, 1654, 1775, 2267, 3054, 3128, 3175, 3195, 3205, 3220, 3261, 3592
Zero-point energy: 96.4 kcal/mol
Entropy at 298.15 K (vibrations below 60 cm^-1 counted as 60): 436.4 J/(mol K)
Rotational constants (GHz): 1.374, 0.773, 0.496

### CC[C@@]12CC[C@@H](N)[C@H]1CCCN2, C10H20N2

32
CC[C@@]12CC[C@@H](N)[C@H]1CCCN2
C 0.079 -0.899 -0.702
H -1.097 -1.453 -2.417
H -2.018 -1.396 0.868
C -0.943 -0.568 -1.790
C -0.357 2.173 1.721
H -1.263 0.802 -3.271
H 0.938 1.601 0.115
H 1.853 -1.432 -1.821
C -0.352 -0.101 0.538
H 2.237 -1.067 2.431
C -2.229 -0.254 -0.982
H 2.116 -2.367 0.402
N -0.541 0.592 -2.593
H 3.367 -1.143 0.206
N 0.333 -0.721 1.675
C -0.091 1.416 0.425
C 2.290 -1.294 0.293
H 0.291 0.369 -3.125
C 1.569 -0.808 -0.969
H 2.124 0.449 1.543
H 1.861 0.216 -1.208
H -3.048 -0.921 -1.247
H -2.549 0.762 -1.215
H -2.439 0.295 1.140
H -0.705 1.819 -0.377
C 1.788 -0.597 1.556
C -1.856 -0.378 0.511
H 0.031 -0.292 2.542
H -1.370 2.008 2.088
H -0.235 3.245 1.567
H -0.123 -1.938 -0.417
H 0.336 1.881 2.511

Vibrational wavenumbers, cm⁻¹: 91, 120, 160, 178, 212, 231, 242, 268, 324, 351, 359, 405, 417, 454, 488, 521, 551, 602, 694, 715, 776, 802, 819, 846, 866, 896, 901, 906, 959, 971, 994, 1023, 1029, 1037, 1056, 1083, 1094, 1119, 1139, 1160, 1172, 1199, 1207, 1223, 1241, 1245, 1276, 1299, 1304, 1326, 1336, 1345, 1358, 1365, 1374, 1379, 1396, 1407, 1413, 1427, 1479, 1487, 1488, 1494, 1506, 1508, 1511, 1517, 1525, 1653, 2961, 2982, 3006, 3027, 3032, 3036, 3050, 3056, 3064, 3074, 3076, 3090, 3092, 3097, 3109, 3111, 3123, 3487, 3518, 3570
Zero-point energy: 187.1 kcal/mol
Entropy at 298.15 K (vibrations below 60 cm^-1 counted as 60): 429.6 J/(mol K)
Rotational constants (GHz): 1.192, 0.930, 0.708

### CC[C@@]12CC[C@H](N)[C@@H]1CCCN2, C10H20N2

32
CC[C@@]12CC[C@H](N)[C@@H]1CCCN2
H -1.681 -0.492 2.452
C -1.378 -1.394 -1.453
C -0.976 0.207 0.522
H -2.854 -0.719 -0.009
C 0.534 1.787 -0.751
H 1.869 3.042 -1.896
C 1.877 2.067 -1.409
H 0.427 -1.736 -2.591
H 1.870 1.372 1.387
H 0.888 -0.456 3.219
C -0.015 -0.952 -1.975
H -0.236 -2.440 2.453
H 0.065 1.064 2.895
H -2.302 0.501 -1.129
C -1.962 -0.338 -0.515
C 0.461 0.443 -0.018
C -0.789 -0.581 1.821
H 2.110 1.306 -2.150
H -2.066 -1.565 -2.283
H 0.304 2.569 -0.022
H 2.103 -0.347 1.153
H -1.254 -2.350 -0.943
H -1.358 1.182 0.848
H -1.208 -2.477 1.158
N -0.428 -1.982 1.570
H -0.257 1.837 -1.504
H -0.127 -0.074 -2.616
N 0.924 -0.635 -0.905
C 0.408 0.134 2.438
C 1.344 0.427 1.254
H 1.022 -1.463 -0.328
H 2.683 2.064 -0.675

Vibrational wavenumbers, cm⁻¹: 92, 106, 135, 179, 192, 222, 255, 310, 318, 332, 365, 385, 389, 439, 491, 514, 591, 636, 701, 761, 784, 809, 824, 846, 876, 888, 914, 926, 946, 970, 993, 1013, 1034, 1038, 1052, 1070, 1102, 1107, 1115, 1138, 1169, 1187, 1200, 1226, 1239, 1248, 1293, 1298, 1316, 1328, 1341, 1350, 1365, 1372, 1378, 1384, 1389, 1404, 1407, 1414, 1484, 1488, 1490, 1497, 1498, 1504, 1510, 1514, 1535, 1655, 2981, 3001, 3017, 3022, 3032, 3035, 3041, 3046, 3051, 3057, 3063, 3075, 3087, 3088, 3109, 3111, 3132, 3491, 3497, 3574
Zero-point energy: 187.1 kcal/mol
Entropy at 298.15 K (vibrations below 60 cm^-1 counted as 60): 431.8 J/(mol K)
Rotational constants (GHz): 1.193, 0.988, 0.699

### CC[C@@]12CC[C@H](N)[C@H]1CCCN2, C10H20N2

32
CC[C@@]12CC[C@H](N)[C@H]1CCCN2
H 0.422 0.614 -2.808
H -1.975 -0.217 -0.125
H -0.837 2.714 -2.113
H 2.783 -1.467 -1.741
H -0.262 1.692 1.882
H 1.661 0.430 -0.683
H -2.339 0.866 2.067
N 1.917 -1.975 -1.877
H -0.698 3.354 0.294
C -0.199 2.158 -1.424
C 0.676 -0.049 -0.768
C 1.382 -1.925 0.550
C -2.084 -0.193 2.013
C -0.090 0.690 -1.846
C -0.741 2.307 -0.005
H 0.796 2.608 -1.460
H -1.483 -0.438 2.889
H 0.623 -1.028 2.419
N 0.070 1.534 0.939
C -1.355 -0.526 0.717
H -1.084 0.257 -1.981
H 1.594 -1.753 -2.810
H -1.255 -1.610 0.635
C 0.052 0.108 0.623
C 1.033 -0.720 1.457
H -3.015 -0.755 2.085
H 1.915 -0.110 1.651
H 0.006 -2.064 -1.133
H 0.897 -2.842 0.880
H -1.800 2.011 0.006
H 2.454 -2.122 0.552
C 0.937 -1.549 -0.885

Vibrational wavenumbers, cm⁻¹: 91, 120, 148, 166, 208, 231, 251, 266, 331, 333, 358, 369, 442, 445, 474, 518, 579, 593, 617, 728, 771, 790, 805, 859, 866, 893, 900, 937, 949, 972, 999, 1018, 1022, 1043, 1071, 1094, 1113, 1126, 1148, 1157, 1175, 1183, 1199, 1217, 1228, 1265, 1282, 1289, 1300, 1322, 1323, 1340, 1349, 1360, 1364, 1379, 1396, 1414, 1424, 1433, 1479, 1487, 1492, 1494, 1504, 1509, 1512, 1517, 1523, 1656, 2954, 2976, 3027, 3035, 3036, 3041, 3052, 3052, 3064, 3067, 3079, 3085, 3090, 3093, 3109, 3112, 3114, 3481, 3517, 3570
Zero-point energy: 186.9 kcal/mol
Entropy at 298.15 K (vibrations below 60 cm^-1 counted as 60): 432.2 J/(mol K)
Rotational constants (GHz): 1.223, 0.892, 0.638

### CC(C)(C)CS(=O)(=O)NCC1CC1, C9H19NO2S

32
CC(C)(C)CS(=O)(=O)NCC1CC1
C 2.300 1.776 0.155
C 0.116 -1.071 0.235
C -1.635 -2.039 1.800
O -0.097 1.144 1.618
O 1.107 -0.775 2.638
H 2.395 1.006 -1.891
N 2.200 0.476 0.832
H -0.931 -2.819 2.089
H -2.643 -2.455 1.831
H 0.791 -1.928 0.249
C 1.859 1.719 -1.278
H -0.263 2.150 -0.803
C -1.346 -1.520 0.394
H 1.722 3.155 -2.970
S 0.766 0.007 1.489
H -0.908 -3.510 -0.371
H 3.350 2.063 0.208
H -1.573 -1.244 2.542
C -1.545 -2.657 -0.611
H -0.007 1.407 -2.450
H 1.454 3.896 -1.329
H 2.926 0.291 1.509
H 1.718 2.532 0.687
C 1.448 3.003 -1.938
C 0.414 1.960 -1.623
H -2.582 -2.992 -0.593
H -3.335 -0.753 0.089
H -2.124 -0.016 -0.963
H 0.252 -0.539 -0.708
H -1.312 -2.331 -1.626
H -2.209 0.447 0.740
C -2.309 -0.385 0.048

Vibrational wavenumbers, cm⁻¹: 36, 54, 65, 94, 127, 159, 205, 234, 251, 264, 269, 291, 302, 309, 343, 367, 378, 384, 414, 419, 470, 517, 595, 619, 753, 770, 789, 807, 844, 875, 881, 916, 944, 955, 959, 962, 970, 1033, 1055, 1059, 1063, 1088, 1100, 1141, 1165, 1177, 1195, 1207, 1226, 1230, 1287, 1310, 1313, 1327, 1344, 1379, 1402, 1410, 1421, 1434, 1450, 1455, 1475, 1485, 1491, 1494, 1496, 1511, 1516, 1521, 1526, 3024, 3030, 3036, 3042, 3059, 3096, 3098, 3101, 3107, 3112, 3121, 3124, 3142, 3142, 3148, 3165, 3231, 3244, 3584
Zero-point energy: 175.8 kcal/mol
Entropy at 298.15 K (vibrations below 60 cm^-1 counted as 60): 504.5 J/(mol K)
Rotational constants (GHz): 1.039, 0.516, 0.409

### NNc1cccc2cc(S[C@@H]3CC[C@@H]4SCC[C@@H]4C3)nnc12, C16H20N4S2

42
NNc1cccc2cc(S[C@@H]3CC[C@@H]4SCC[C@@H]4C3)nnc12
N 5.027 0.026 -0.978
C 5.165 -2.260 1.936
N 2.419 -0.348 -0.480
C 4.687 -0.806 0.054
H 6.657 -1.372 0.653
C -5.779 1.314 0.085
C -3.201 -0.276 -0.320
C 3.841 -2.411 2.247
H -3.672 -0.183 0.662
C -1.704 -0.037 -0.166
C 5.600 -1.469 0.846
H -0.378 1.524 0.501
H 1.079 -2.416 2.457
C 0.663 -1.180 0.751
N 6.297 -0.014 -1.565
H -1.844 3.404 -0.243
C -5.351 0.677 -1.238
C -1.446 1.368 0.361
H 4.280 0.258 -1.611
H -5.731 -0.342 -1.323
H 6.952 0.466 -0.961
H 6.607 -0.976 -1.659
S -4.567 2.633 0.434
H -1.937 1.476 1.330
H 3.522 -3.014 3.086
H -5.764 0.594 0.901
H -3.736 2.806 -1.803
C 3.286 -0.970 0.343
C -3.465 2.174 -0.956
H -3.471 0.503 -2.302
H -1.196 -0.175 -1.121
C -3.827 0.726 -1.291
H -5.757 1.258 -2.068
S -1.076 -1.318 0.954
N 1.128 -0.451 -0.291
C 1.492 -1.845 1.636
H -3.391 -1.289 -0.680
H 5.913 -2.755 2.540
H -6.775 1.745 0.025
H -1.428 2.324 -1.559
C -1.993 2.393 -0.625
C 2.871 -1.764 1.439

Vibrational wavenumbers, cm⁻¹: 15, 28, 36, 77, 85, 115, 124, 143, 156, 178, 204, 234, 239, 243, 295, 300, 317, 333, 359, 384, 394, 420, 429, 466, 496, 499, 508, 534, 561, 582, 600, 618, 620, 684, 702, 703, 717, 764, 777, 791, 809, 821, 843, 850, 858, 896, 908, 917, 927, 934, 948, 966, 980, 984, 997, 1047, 1056, 1068, 1086, 1089, 1104, 1111, 1117, 1138, 1149, 1182, 1199, 1202, 1212, 1231, 1242, 1252, 1265, 1293, 1300, 1306, 1314, 1332, 1332, 1347, 1355, 1361, 1366, 1386, 1392, 1393, 1403, 1412, 1445, 1480, 1488, 1490, 1493, 1497, 1509, 1538, 1585, 1625, 1664, 1693, 3022, 3025, 3033, 3045, 3048, 3054, 3068, 3070, 3078, 3086, 3093, 3108, 3125, 3182, 3184, 3200, 3209, 3449, 3550, 3622
Zero-point energy: 217.5 kcal/mol
Entropy at 298.15 K (vibrations below 60 cm^-1 counted as 60): 596.3 J/(mol K)
Rotational constants (GHz): 0.675, 0.094, 0.087